Conformers (calculated, gas phase, atoms numbered as in the SMILES, hydrogens last, ±0.1 kcal/mol):

**CC(C)[C@@H]1CC[C@H]2CSC[C@@H]2N1C=O**

conformer,shape,relative energy (kcal/mol)
1,C1-C2-C4-C5 -56°; C11-N12-C13-O14 -8°,0.00
2,C1-C2-C4-C5 -65°; C11-N12-C13-O14 -156°,1.33
3,C1-C2-C4-C5 -60°; C11-N12-C13-O14 168°,2.21
4,C1-C2-C4-C5 65°; C11-N12-C13-O14 -9°,2.34
5,C1-C2-C4-C5 64°; C11-N12-C13-O14 170°,3.36

**CC(C)[C@@H]1CC[C@H]2CSC[C@H]2N1C=O**

conformer,shape,relative energy (kcal/mol)
1,C1-C2-C4-C5 176°; C11-N12-C13-O14 176°,0.00
2,C1-C2-C4-C5 -54°; C11-N12-C13-O14 9°,1.19
3,C1-C2-C4-C5 180°; C11-N12-C13-O14 168°,1.60
4,C1-C2-C4-C5 70°; C11-N12-C13-O14 165°,2.25
5,C1-C2-C4-C5 70°; C11-N12-C13-O14 159°,3.18

**CC(C)[C@@H]1CC[C@@H]2Cc3c(CO)ncc(CO)c3[C@@H]2C[C@@]1(Cl)Br**

conformer,shape,relative energy (kcal/mol)
1,C1-C2-C4-C5 -91°; C9-C10-C11-O12 179°; C10-C11-O12-H41 0°; C14-C15-C16-O17 120°; C15-C16-O17-H45 105°; hydrogen bond O12-H···N13 1.98 Å,0.00
2,C1-C2-C4-C5 37°; C9-C10-C11-O12 -180°; C10-C11-O12-H41 0°; C14-C15-C16-O17 114°; C15-C16-O17-H45 -59°; hydrogen bond O12-H···N13 1.98 Å,0.25
3,C1-C2-C4-C5 -90°; C9-C10-C11-O12 179°; C10-C11-O12-H41 1°; C14-C15-C16-O17 22°; C15-C16-O17-H45 -175°; hydrogen bond O12-H···N13 1.98 Å,1.15
4,C1-C2-C4-C5 169°; C9-C10-C11-O12 -179°; C10-C11-O12-H41 -1°; C14-C15-C16-O17 118°; C15-C16-O17-H45 162°; hydrogen bond O12-H···N13 1.98 Å,1.65
5,C1-C2-C4-C5 169°; C9-C10-C11-O12 179°; C10-C11-O12-H41 1°; C14-C15-C16-O17 126°; C15-C16-O17-H45 -59°; hydrogen bond O12-H···N13 1.98 Å,2.38

**CC(C)[C@@H]1CC[C@@H]2Cc3c(CO)ncc(CO)c3[C@@H]2C[C@]1(Cl)Br**

conformer,shape,relative energy (kcal/mol)
1,C1-C2-C4-C5 34°; C9-C10-C11-O12 179°; C10-C11-O12-H41 1°; C14-C15-C16-O17 112°; C15-C16-O17-H45 -58°; hydrogen bond O12-H···N13 1.98 Å,0.00
2,C1-C2-C4-C5 -68°; C9-C10-C11-O12 178°; C10-C11-O12-H41 2°; C14-C15-C16-O17 -99°; C15-C16-O17-H45 -150°; hydrogen bond O12-H···N13 1.98 Å,0.69
3,C1-C2-C4-C5 -68°; C9-C10-C11-O12 73°; C10-C11-O12-H41 62°; C14-C15-C16-O17 112°; C15-C16-O17-H45 -58°,2.66
4,C1-C2-C4-C5 -68°; C9-C10-C11-O12 -67°; C10-C11-O12-H41 -63°; C14-C15-C16-O17 116°; C15-C16-O17-H45 168°,3.22
5,C1-C2-C4-C5 50°; C9-C10-C11-O12 -179°; C10-C11-O12-H41 -1°; C14-C15-C16-O17 128°; C15-C16-O17-H45 175°; hydrogen bond O12-H···N13 1.98 Å,4.54

**CC(C)[C@@H]1CC[C@@H]2Cc3c(CO)ncc(CO)c3[C@H]2C[C@@]1(Cl)Br**

conformer,shape,relative energy (kcal/mol)
1,C1-C2-C4-C5 57°; C9-C10-C11-O12 180°; C10-C11-O12-H41 1°; C14-C15-C16-O17 96°; C15-C16-O17-H45 -53°; hydrogen bond O12-H···N13 1.98 Å,0.00
2,C1-C2-C4-C5 69°; C9-C10-C11-O12 180°; C10-C11-O12-H41 0°; C14-C15-C16-O17 103°; C15-C16-O17-H45 -57°; hydrogen bond O12-H···N13 1.98 Å,1.98
3,C1-C2-C4-C5 -68°; C9-C10-C11-O12 -62°; C10-C11-O12-H41 -63°; C14-C15-C16-O17 90°; C15-C16-O17-H45 -179°,3.05
4,C1-C2-C4-C5 159°; C9-C10-C11-O12 179°; C10-C11-O12-H41 1°; C14-C15-C16-O17 -131°; C15-C16-O17-H45 -167°; hydrogen bond O12-H···N13 1.98 Å,4.49
5,C1-C2-C4-C5 58°; C9-C10-C11-O12 -55°; C10-C11-O12-H41 79°; C14-C15-C16-O17 91°; C15-C16-O17-H45 -178°,5.07

**CC(C)[C@@H]1CC[C@@H]2NCCC[C@@]2(C)S1**

conformer,shape,relative energy (kcal/mol)
1,C1-C2-C4-C5 -66°; C2 on C4 axial; N8 on C7 equatorial; C11 on C12 equatorial; C13 on C12 axial; C6 on C7 equatorial; C13 on C12 axial; S14 on C12 equatorial,0.00
2,C1-C2-C4-C5 57°,0.99
3,C1-C2-C4-C5 -76°,1.03
4,C1-C2-C4-C5 -167°; C2 on C4 axial; N8 on C7 equatorial; C11 on C12 equatorial; C13 on C12 axial; C6 on C7 equatorial; C13 on C12 axial; S14 on C12 equatorial,3.25
5,C1-C2-C4-C5 63°; C2 on C4 axial; N8 on C7 equatorial; C11 on C12 equatorial; C13 on C12 axial; C6 on C7 equatorial; C13 on C12 axial; S14 on C12 equatorial,4.18